Isomers (calculated, gas phase, 298.15 K)

**C11H9F3N2 (±0.3 kcal/mol)**

isomer,enthalpy above the lowest of these (kcal/mol)
C/N=C(/Cc1ccc(C#N)cc1)C(F)(F)F,1.0
C/N=C(\Cc1ccc(C#N)cc1)C(F)(F)F,0.0

**C9H16O2S (±0.5 kcal/mol)**

isomer,enthalpy above the lowest of these (kcal/mol)
CC(C)(C)CC#CCS(C)(=O)=O,52.1
OCCCC(=S)OCC1CCC1,45.5
C=C[C@@H]1CC[C@@H](S(C)(=O)=O)CC1,26.5
CS[C@@H]1CC[C@H](OC(C)=O)CC1,0.0

**C13H23NOS2 (±0.3 kcal/mol)**

isomer,enthalpy above the lowest of these (kcal/mol)
CS[C@]1(C)CO[C@H]2CCN(C)[C@@H]3CSCC[C@]321,20.4
CS[C@]1(C)CO[C@H]2CCN(C)[C@H]3CSCC[C@@]231,2.8
CS[C@]1(C)CO[C@@H]2CCN(C)[C@H]3CSCC[C@@]231,0.4
CS[C@]1(C)CO[C@H]2CCN(C)[C@@H]3CSCC[C@@]321,0.0

**C9H12O5 (±0.6 kcal/mol)**

isomer,enthalpy above the lowest of these (kcal/mol)
C=C(CO/C=C/C(=O)OC)OC(C)=O,49.9
O=C(OCCCO)OCc1ccco1,38.0
C=C[C@H](OC(=O)CC(=O)OC)C(C)=O,33.1
COC(=O)CC(=O)/C=C(\O)CC(C)=O,24.7
CC(=O)O[C@H]1C[C@H](C(=O)O)CCC1=O,0.0

**C6H8F3NO2 (±0.5 kcal/mol)**

isomer,enthalpy above the lowest of these (kcal/mol)
CN(/C=C\OC(F)(F)F)CC=O,23.9
C=C[C@H](N/C=C\O)OC(F)(F)F,20.0
CC(=O)N/C=C\OCC(F)(F)F,0.0

**C17H15N (±0.3 kcal/mol)**

isomer,enthalpy above the lowest of these (kcal/mol)
C#CCc1cccc(/C=C\c2ccc(N)cc2)c1,1.5
C#CCc1cccc(/C=C/c2ccc(N)cc2)c1,0.0

**C12H23N3O (±0.3 kcal/mol)**

isomer,enthalpy above the lowest of these (kcal/mol)
CC(C)(C)[C@@H]1NC[C@H]([C@](C)(C#N)CO)CN1,1.2
CC(C)(C)[C@@H]1NC[C@@H]([C@](C)(C#N)CO)CN1,0.0

**C9H12N4O (±0.2 kcal/mol)**

isomer,enthalpy above the lowest of these (kcal/mol)
c1nnnc2c1[C@H]1CCOC[C@H]1NC2,2.0
c1nnnc2c1[C@H]1CCOC[C@@H]1NC2,0.0